**Bond lengths and angles (computed, gas phase, atoms numbered as in the SMILES, hydrogens last)**

CC[C@@H]1CCC(=O)[C@H](CC)C1:

bond: length (Å)
C1-C2: 1.523
C2-C3: 1.527
C3-C4: 1.526
C4-C5: 1.531
C5-C6: 1.510
C6=O7: 1.212
C6-C8: 1.519
C8-C9: 1.521
C9-C10: 1.523
C8-C11: 1.537
C11-C3: 1.527

angle: value (degrees)
C1-C2-C3: 114.2
C2-C3-C4: 110.5
C2-C3-C11: 112.4
C4-C3-C11: 109.9
C3-C4-C5: 112.0
C4-C5-C6: 109.7
C5-C6-O7: 122.4
C5-C6-C8: 114.5
O7-C6-C8: 123.0
C6-C8-C9: 112.9
C6-C8-C11: 107.9
C9-C8-C11: 112.7
C8-C9-C10: 113.1
C8-C11-C3: 112.9

CC[C@@H]1CCC(=O)[C@@H](Cc2ccccc2)C1:

bond: length (Å)
C1-C2: 1.523
C2-C3: 1.526
C3-C4: 1.526
C4-C5: 1.530
C5-C6: 1.512
C6=O7: 1.213
C6-C8: 1.516
C8-C9: 1.544
C9-C10: 1.503
C10:C11: 1.396
C11:C12: 1.389
C12:C13: 1.392
C13:C14: 1.390
C14:C15: 1.391
C8-C16: 1.533
C16-C3: 1.528
C15:C10: 1.394

angle: value (degrees)
C1-C2-C3: 114.0
C2-C3-C4: 110.9
C2-C3-C16: 111.8
C4-C3-C16: 109.2
C3-C4-C5: 112.0
C4-C5-C6: 111.5
C5-C6-O7: 122.2
C5-C6-C8: 116.0
O7-C6-C8: 121.8
C6-C8-C9: 109.0
C6-C8-C16: 110.8
C9-C8-C16: 113.0
C8-C9-C10: 112.1
C9-C10-C11: 120.3

CC[C@@H]1CCC(=O)[C@H](Cc2ccccc2)C1:

bond: length (Å)
C1-C2: 1.523
C2-C3: 1.526
C3-C4: 1.526
C4-C5: 1.531
C5-C6: 1.510
C6=O7: 1.212
C6-C8: 1.517
C8-C9: 1.527
C9-C10: 1.504
C10:C11: 1.396
C11:C12: 1.390
C12:C13: 1.392
C13:C14: 1.390
C14:C15: 1.392
C8-C16: 1.535
C16-C3: 1.526
C15:C10: 1.394

angle: value (degrees)
C1-C2-C3: 114.2
C2-C3-C4: 110.7
C2-C3-C16: 112.2
C4-C3-C16: 109.8
C3-C4-C5: 111.9
C4-C5-C6: 110.3
C5-C6-O7: 122.5
C5-C6-C8: 114.8
O7-C6-C8: 122.7
C6-C8-C9: 111.8
C6-C8-C16: 109.1
C9-C8-C16: 112.9
C8-C9-C10: 112.1
C9-C10-C11: 120.3

CC[C@@H]1CCC(=O)[C@H](N(C)C)C1:

bond: length (Å)
C1-C2: 1.523
C2-C3: 1.527
C3-C4: 1.526
C4-C5: 1.530
C5-C6: 1.513
C6=O7: 1.212
C6-C8: 1.529
C8-N9: 1.448
N9-C10: 1.456
N9-C11: 1.454
C8-C12: 1.534
C12-C3: 1.527

angle: value (degrees)
C1-C2-C3: 114.2
C2-C3-C4: 110.6
C2-C3-C12: 112.2
C4-C3-C12: 109.5
C3-C4-C5: 112.0
C4-C5-C6: 110.8
C5-C6-O7: 122.4
C5-C6-C8: 114.3
O7-C6-C8: 123.3
C6-C8-N9: 117.1
C6-C8-C12: 108.7
N9-C8-C12: 112.5
C8-N9-C10: 115.7
C8-N9-C11: 112.6